Geometry, computed (isolated molecules, Å, at the energy minimum):

Nc1ccc(C=C=C[N+](=O)[O-])cc1, C9H8N2O2

Rotational constants (GHz): 2.395, 0.311, 0.292

21
Nc1ccc(C=C=C[N+](=O)[O-])cc1
C -0.565 -0.505 0.217
C -1.752 1.845 -0.659
H -2.212 2.762 -1.004
C 1.593 0.159 -0.868
C 2.286 -0.902 -0.537
H -2.456 -0.958 1.105
C -0.427 1.576 -0.966
H 0.140 2.292 -1.548
H -0.106 -1.420 0.568
H -4.204 0.699 1.171
C -1.886 -0.245 0.525
N -3.843 1.172 0.360
H 2.107 0.929 -1.434
N 3.708 -1.997 1.065
H -4.121 2.138 0.333
O 4.325 -3.031 1.288
C 2.976 -1.958 -0.204
C 0.189 0.401 -0.535
C -2.500 0.939 0.093
H 3.088 -2.867 -0.773
O 3.659 -1.028 1.803

Nc1ccc(C=C=Cc2ccccc2)cc1, C15H13N

Rotational constants (GHz): 1.435, 0.198, 0.190

29
Nc1ccc(C=C=Cc2ccccc2)cc1
C -1.154 -2.490 1.657
H 1.228 4.249 0.825
C 3.877 3.058 -0.913
C 1.346 0.428 -1.813
C 1.944 1.631 -1.212
H 3.601 4.772 0.350
C -0.708 -1.675 0.632
C -2.499 -2.868 1.734
H 1.998 -0.178 -2.434
C -2.926 -1.581 -0.263
H -3.800 -4.155 2.611
C 3.141 3.896 -0.085
C 1.805 3.601 0.181
H 3.856 1.281 -2.118
C 1.211 2.479 -0.377
C -1.138 -0.338 -1.448
H 4.914 3.279 -1.125
C -1.586 -1.206 -0.350
C 3.282 1.933 -1.472
H 0.175 2.250 -0.168
H -1.902 0.004 -2.139
H 0.336 -1.394 0.587
C -3.381 -2.400 0.762
C 0.101 0.045 -1.648
H -4.426 -2.676 0.810
N -2.956 -3.643 2.802
H -0.459 -2.838 2.411
H -3.626 -1.230 -1.010
H -2.254 -4.235 3.213

O=C(O)C=C=CCc1ccccc1, C11H10O2

Rotational constants (GHz): 1.852, 0.372, 0.316

23
O=C(O)C=C=CCc1ccccc1
O -1.454 0.177 2.841
H 1.556 -2.224 -3.679
H 1.025 1.895 -1.584
C 0.738 1.294 -0.720
H -0.892 3.444 2.649
C 0.704 -0.165 -1.118
H 0.667 -3.915 -2.104
C 0.678 -2.870 -1.830
C 0.198 -1.123 -0.237
H -1.432 1.768 -0.899
C -0.597 1.765 -0.207
C 0.188 -2.466 -0.591
H -0.205 -3.199 0.100
H -1.697 -0.371 3.598
C -0.807 2.112 1.032
C -1.361 1.436 3.320
C 1.189 -0.576 -2.357
O -1.556 1.707 4.477
H -0.195 -0.811 0.722
C 1.178 -1.921 -2.713
H 1.578 0.161 -3.048
C -0.996 2.429 2.292
H 1.492 1.452 0.052

O=C(O)C=C=Cc1ccc(C(F)(F)F)cc1, C11H7F3O2

Rotational constants (GHz): 1.464, 0.182, 0.172

23
O=C(O)C=C=Cc1ccc(C(F)(F)F)cc1
H -1.345 0.527 -2.423
F -1.623 -1.389 4.223
C -2.124 0.389 1.545
H 1.276 -0.667 0.041
C -0.535 0.100 -1.843
C -0.706 0.047 -0.385
C 1.576 -0.771 -3.126
C -1.308 -0.138 3.854
O 3.716 -0.310 -4.029
C -1.925 0.432 0.171
C 2.754 0.075 -3.416
O 2.644 1.323 -2.923
F -0.210 0.200 4.538
H 1.642 -1.789 -3.484
F -2.301 0.652 4.274
H 3.457 1.779 -3.172
C 0.323 -0.378 0.462
H 0.929 -0.745 2.484
C 0.130 -0.422 1.832
C -1.096 -0.039 2.373
C 0.519 -0.333 -2.487
H -2.724 0.767 -0.476
H -3.070 0.690 1.969

O=C(O)C=C=Cc1ccc([N+](=O)[O-])cc1, C10H7NO4

Rotational constants (GHz): 1.748, 0.219, 0.204

22
O=C(O)C=C=Cc1ccc([N+](=O)[O-])cc1
C 0.483 0.336 -0.586
H -0.142 1.194 -0.789
O -4.243 3.059 0.679
C 0.356 -0.340 0.632
C 1.400 -0.086 -1.534
N 3.158 -1.647 -2.252
H 2.717 -2.743 0.121
H -0.678 -0.511 2.555
C -1.394 1.131 1.543
C -3.516 2.107 0.797
O 3.836 -2.627 -1.982
O -3.840 0.873 0.370
C 2.187 -1.194 -1.250
H 1.513 0.420 -2.479
O 3.230 -1.016 -3.296
H 1.068 -1.978 1.823
H -4.721 0.947 -0.017
C 2.086 -1.887 -0.056
C -2.175 2.174 1.418
H -1.876 3.153 1.767
C 1.163 -1.451 0.884
C -0.610 0.087 1.653

O=C(O)C=C=Cc1ccco1, C8H6O3

Rotational constants (GHz): 3.300, 0.486, 0.467

17
O=C(O)C=C=Cc1ccco1
C 1.172 0.723 0.538
C -1.461 -2.826 -0.845
H -2.049 -3.708 -1.024
O -0.466 -0.851 -1.159
O -0.267 2.994 1.020
C 0.694 -0.439 0.910
C -1.263 -1.803 -1.712
C 1.643 1.890 0.177
C 0.916 3.158 0.397
O 1.334 4.235 0.054
H -0.651 -3.056 1.247
C -0.733 -2.487 0.337
C -0.150 -1.281 0.092
H 0.929 -0.810 1.900
H -1.600 -1.607 -2.712
H -0.644 3.878 1.103
H 2.598 1.991 -0.321